Computed enthalpies of homolysis (isolated molecules, 298.15 K, ±2 kJ/mol)

CCC(=O)NCS(C)(=O)=O

{"bond": "N-H", "radicals_formed": "CCC(=O)[N]CS(C)(=O)=O + [H]", "enthalpy_of_homolysis_kj_per_mol": 461}
{"bond": "C-H", "radicals_formed": "[CH2]S(=O)(=O)CNC(=O)CC + [H]", "enthalpy_of_homolysis_kj_per_mol": 436}
{"bond": "C-H", "radicals_formed": "[CH2]CC(=O)NCS(C)(=O)=O + [H]", "enthalpy_of_homolysis_kj_per_mol": 426}
{"bond": "C-N", "radicals_formed": "CCC([NH])=O + [CH2]S(C)(=O)=O", "enthalpy_of_homolysis_kj_per_mol": 415}
{"bond": "C-N", "radicals_formed": "CC[C]=O + CS(=O)(=O)C[NH]", "enthalpy_of_homolysis_kj_per_mol": 409}
{"bond": "C-H", "radicals_formed": "C[CH]C(=O)NCS(C)(=O)=O + [H]", "enthalpy_of_homolysis_kj_per_mol": 390}
{"bond": "C-H", "radicals_formed": "CCC(=O)N[CH]S(C)(=O)=O + [H]", "enthalpy_of_homolysis_kj_per_mol": 389}
{"bond": "C-C", "radicals_formed": "[CH2]C + CS(=O)(=O)CN[C]=O", "enthalpy_of_homolysis_kj_per_mol": 375}
{"bond": "C-C", "radicals_formed": "[CH3] + [CH2]C(=O)NCS(C)(=O)=O", "enthalpy_of_homolysis_kj_per_mol": 362}
{"bond": "C-S", "radicals_formed": "CCC(=O)NC[S](=O)=O + [CH3]", "enthalpy_of_homolysis_kj_per_mol": 301}
{"bond": "C-S", "radicals_formed": "[CH2]NC(=O)CC + C[S](=O)=O", "enthalpy_of_homolysis_kj_per_mol": 278}

Nc1cncc(CO)c1

{"bond": "C-H", "radicals_formed": "Nc1[c]c(CO)cnc1 + [H]", "enthalpy_of_homolysis_kj_per_mol": 474}
{"bond": "C-H", "radicals_formed": "Nc1cn[c]c(CO)c1 + [H]", "enthalpy_of_homolysis_kj_per_mol": 452}
{"bond": "C-H", "radicals_formed": "Nc1[c]ncc(CO)c1 + [H]", "enthalpy_of_homolysis_kj_per_mol": 445}
{"bond": "O-H", "radicals_formed": "Nc1cncc(C[O])c1 + [H]", "enthalpy_of_homolysis_kj_per_mol": 440}
{"bond": "C-N", "radicals_formed": "[NH2] + OCc1c[c]cnc1", "enthalpy_of_homolysis_kj_per_mol": 437}
{"bond": "C-C", "radicals_formed": "Nc1c[c]cnc1 + [CH2]O", "enthalpy_of_homolysis_kj_per_mol": 416}
{"bond": "N-H", "radicals_formed": "[NH]c1cncc(CO)c1 + [H]", "enthalpy_of_homolysis_kj_per_mol": 384}
{"bond": "C-H", "radicals_formed": "Nc1cncc([CH]O)c1 + [H]", "enthalpy_of_homolysis_kj_per_mol": 348}
{"bond": "C-O", "radicals_formed": "[CH2]c1cncc(N)c1 + [OH]", "enthalpy_of_homolysis_kj_per_mol": 341}

NCc1nccc([N+](=O)[O-])n1

{"bond": "C-H", "radicals_formed": "NCc1nc[c]c([N+](=O)[O-])n1 + [H]", "enthalpy_of_homolysis_kj_per_mol": 490}
{"bond": "C-H", "radicals_formed": "NCc1n[c]cc([N+](=O)[O-])n1 + [H]", "enthalpy_of_homolysis_kj_per_mol": 451}
{"bond": "N-H", "radicals_formed": "[NH]Cc1nccc([N+](=O)[O-])n1 + [H]", "enthalpy_of_homolysis_kj_per_mol": 422}
{"bond": "C-C", "radicals_formed": "[CH2]N + O=[N+]([O-])c1ccn[c]n1", "enthalpy_of_homolysis_kj_per_mol": 406}
{"bond": "C-N", "radicals_formed": "[NH2] + [CH2]c1nccc([N+](=O)[O-])n1", "enthalpy_of_homolysis_kj_per_mol": 319}
{"bond": "C-H", "radicals_formed": "N[CH]c1nccc([N+](=O)[O-])n1 + [H]", "enthalpy_of_homolysis_kj_per_mol": 310}
{"bond": "C-N", "radicals_formed": "NCc1n[c]ccn1 + O=[N+][O-]", "enthalpy_of_homolysis_kj_per_mol": 267}